**Electron affinities of radicals (calculated, gas phase, 298.15 K, ±0.6 kcal/mol)**

radical,anion,electron affinity (kcal/mol)
[CH2]C(=O)ONCOc1ccccc1,[CH2-]C(=O)ONCOc1ccccc1,50.6
O=NC(C[S])c1ccco1,O=NC(C[S-])c1ccco1,58.0
CC(C)(C)CC(N)(O)[S],CC(C)(C)CC(N)(O)[S-],59.6
C#Cc1cccc(C(=O)NCC[O])c1,C#Cc1cccc(C(=O)NCC[O-])c1,63.4
CC[N]C(=O)c1cccc(C#N)c1,CC[N-]C(=O)c1cccc(C#N)c1,76.3
C#Cc1cccc(C(=O)[N]CCO)c1,C#Cc1cccc(C(=O)[N-]CCO)c1,78.3
[C]#Cc1cccc(C(=O)NCCO)c1,[C-]#Cc1cccc(C(=O)NCCO)c1,82.4